Tautomeric equilibria (calculated, gas phase, 298.15 K, ±2 kJ/mol)

tautomer A: tautomer B, ΔH (A to B) (kJ/mol), ΔG (A to B) (kJ/mol), B at equilibrium (%)
Nc1ccc(-c2cnn[nH]2)cc1: Nc1ccc(-c2c[nH]nn2)cc1, -1, -1, 60
Nc1ccc(-c2cnn[nH]2)cc1: N=C1C=CC(c2cnn[nH]2)=CC1, 116, 115, <1
Nc1ccc(-c2cnn[nH]2)cc1: NC1=CCC(=C2C=NN=N2)C=C1, 187, 185, <1
Nc1ccc(-c2cnn[nH]2)cc1: N=C1C=CC(=C2C=NNN2)C=C1, 186, 187, <1